## Vibrations (computed, isolated molecules, harmonic)

### CSCOC(=O)[C@H](N)CO, C5H11NO3S

Harmonic vibrations (cm^-1): 43, 69, 77, 94, 128, 193, 205, 208, 234, 265, 333, 375, 384, 513, 567, 583, 635, 717, 777, 804, 836, 905, 917, 944, 976, 992, 1014, 1049, 1092, 1138, 1198, 1228, 1242, 1297, 1313, 1352, 1374, 1377, 1433, 1441, 1469, 1478, 1501, 1515, 1637, 1795, 3016, 3030, 3048, 3095, 3133, 3146, 3150, 3166, 3521, 3620, 3741
Zero-point energy: 451 kJ/mol
Entropy at 298.15 K (vibrations below 60 cm^-1 counted as 60): 451.6 J/(mol K)
Rotational constants (GHz): 1.897, 0.713, 0.637

### CSCOC(=O)[C@H](N)N(C)C, C6H14N2O2S

Harmonic vibrations (cm^-1): 36, 47, 65, 97, 105, 163, 173, 208, 252, 260, 265, 273, 331, 339, 363, 407, 430, 446, 570, 683, 712, 763, 780, 806, 835, 914, 931, 980, 991, 1033, 1045, 1070, 1116, 1124, 1190, 1201, 1256, 1276, 1302, 1305, 1358, 1373, 1394, 1420, 1448, 1456, 1472, 1475, 1482, 1490, 1502, 1509, 1522, 1654, 1786, 2970, 2976, 3056, 3078, 3084, 3086, 3094, 3125, 3133, 3151, 3157, 3167, 3517, 3612
Zero-point energy: 554 kJ/mol
Entropy at 298.15 K (vibrations below 60 cm^-1 counted as 60): 482.3 J/(mol K)
Rotational constants (GHz): 1.439, 0.628, 0.568

### CSCOC(=O)[C@H](N)c1ccccc1, C10H13NO2S

Harmonic vibrations (cm^-1): 34, 41, 42, 81, 97, 113, 178, 199, 224, 230, 278, 291, 313, 357, 408, 413, 484, 512, 601, 625, 696, 706, 717, 730, 773, 790, 824, 858, 875, 901, 934, 945, 977, 986, 989, 1008, 1018, 1047, 1049, 1097, 1148, 1174, 1182, 1197, 1201, 1261, 1291, 1297, 1342, 1349, 1366, 1370, 1416, 1468, 1474, 1488, 1492, 1529, 1634, 1644, 1649, 1796, 3047, 3074, 3096, 3141, 3150, 3167, 3178, 3182, 3191, 3199, 3209, 3511, 3605
Zero-point energy: 574 kJ/mol
Entropy at 298.15 K (vibrations below 60 cm^-1 counted as 60): 499.7 J/(mol K)
Rotational constants (GHz): 0.783, 0.528, 0.384

### N#C[C@H](N)C(=O)OCC1CC1, C7H10N2O2

Harmonic vibrations (cm^-1): 33, 45, 78, 89, 128, 213, 223, 252, 276, 330, 344, 392, 433, 530, 590, 674, 774, 783, 819, 853, 856, 891, 939, 950, 974, 1006, 1043, 1060, 1089, 1138, 1144, 1197, 1206, 1223, 1230, 1276, 1321, 1339, 1383, 1414, 1448, 1478, 1499, 1522, 1645, 1811, 2280, 3084, 3090, 3143, 3150, 3157, 3178, 3239, 3253, 3513, 3609
Zero-point energy: 446 kJ/mol
Entropy at 298.15 K (vibrations below 60 cm^-1 counted as 60): 443.9 J/(mol K)
Rotational constants (GHz): 2.617, 0.565, 0.506

### N#C[C@H](N)C(=O)OCC=O, C5H6N2O3

Harmonic vibrations (cm^-1): 24, 59, 99, 119, 160, 180, 231, 250, 302, 349, 406, 458, 586, 602, 710, 757, 827, 867, 879, 909, 979, 1091, 1115, 1164, 1220, 1255, 1299, 1329, 1394, 1405, 1411, 1462, 1675, 1796, 1824, 2303, 2954, 3065, 3068, 3130, 3511, 3593
Zero-point energy: 304 kJ/mol
Entropy at 298.15 K (vibrations below 60 cm^-1 counted as 60): 424.0 J/(mol K)
Rotational constants (GHz): 2.505, 0.851, 0.732